Conformers of CN(C)c1ccnc2ccccc12, calculated (gas phase, atoms numbered as in the SMILES, hydrogens last, ±0.004 eV):

conformer: shape | relative energy (eV)
1: C1-N2-C4-C5 15° | 0.000
2: C1-N2-C4-C5 112° | 0.249